Electron affinities of radicals (computed, gas phase, 298.15 K, machine-learned potential, ±0.03 eV)

{"radical": "CS[CH]C(=O)N(C)CCl", "anion": "CS[CH-]C(=O)N(C)CCl", "electron_affinity_ev": 2.044}
{"radical": "OCc1cccc2c1[N]C(C1CC1)=C2", "anion": "OCc1cccc2cc(C3CC3)[n-]c12", "electron_affinity_ev": 2.819}
{"radical": "O=S(=O)([N]c1cccc(Br)c1)c1ccncc1", "anion": "O=S(=O)([N-]c1cccc(Br)c1)c1ccncc1", "electron_affinity_ev": 3.580}
{"radical": "COC(=O)c1cccc(C(=O)[N]CC#N)c1", "anion": "COC(=O)c1cccc(C(=O)[N-]CC#N)c1", "electron_affinity_ev": 3.776}
{"radical": "COC(=O)c1cccc(C(=O)N[CH]C#N)c1", "anion": "COC(=O)c1cccc(C(=O)N[CH-]C#N)c1", "electron_affinity_ev": 1.837}
{"radical": "[CH2]C(=O)c1ccc(CO)cc1", "anion": "[CH2-]C(=O)c1ccc(CO)cc1", "electron_affinity_ev": 2.185}
{"radical": "CC(=O)c1ccc(C[O])cc1", "anion": "CC(=O)c1ccc(C[O-])cc1", "electron_affinity_ev": 2.425}